# Torsional profiles of C[P@@H]S(C)(=O)=O, computed (isolated molecules, the rest relaxed at each angle, atoms numbered as in the SMILES, hydrogens last, ±0.4 kJ/mol)

C1-P2-S3-C4 angle (degrees): torsional energy (kJ/mol)
0: 20
60: 3
120: 12
180: 0
240: 3
300: 6